One bond to hydrogen stretched or pressed, calculated positions (Å) and forces (kJ/mol/Å, ±0.9). Atoms in the order of the SMILES, hydrogens last

| molecule | bond | relaxed length (Å) | length (Å) | force on H, away from its neighbour (kJ/mol/Å) | energy above the relaxed shape (kJ/mol) |
| --- | --- | --- | --- | --- | --- |
| C=C(/C=C\C(N)=O)P(C)C | C9–H19 | 1.089 | 1.003 | 357.2 | 14.2 |
| N#CCC(=O)CC(=O)c1ccc(C#N)cc1 | C10–H21 | 1.080 | 1.404 | -471.9 | 102.7 |
| CC(=O)[C@H](N[Si](C)(C)C)C(=O)O | C8–H21 | 1.092 | 1.310 | -377.2 | 50.4 |
| O=C[C@H](CCCO)C(=O)O | C5–H15 | 1.091 | 1.417 | -425.2 | 94.5 |
| CP(C)c1ccc(P(C)C)[nH]1 | C1–H14 | 1.090 | 1.308 | -381.1 | 51.0 |
| CO[C@H](O)CBr | C5–H12 | 1.084 | 0.997 | 372.8 | 15.0 |
| CC(=O)CC(C)(O)O | C1–H10 | 1.090 | 1.308 | -381.3 | 50.9 |

# C=C(/C=C\C(N)=O)P(C)C

atom x y z Fx Fy Fz
C1 -0.966 -1.455 -0.942 -1.0 -0.9 -0.3
C2 -0.436 -0.973 0.192 0.1 -0.2 0.4
C3 0.888 -1.426 0.675 1.0 0.6 0.4
C4 2.110 -1.101 0.230 -1.1 -1.9 0.2
C5 2.531 -0.163 -0.848 -0.4 3.3 -1.7
N6 1.577 0.450 -1.598 -0.6 -1.6 2.0
O7 3.719 0.066 -1.006 0.5 -1.1 0.2
P8 -1.338 0.077 1.386 3.0 5.9 -0.5
C9 -2.714 0.704 0.352 225.5 245.5 55.1
C10 -0.247 1.556 1.383 2.3 -2.6 2.6
H11 -0.422 -2.171 -1.545 -0.3 0.2 -0.3
H12 -1.954 -1.172 -1.277 0.2 0.0 0.0
H13 0.846 -2.081 1.540 -0.1 -0.1 -0.2
H14 2.969 -1.531 0.727 -0.1 0.4 0.6
H15 1.906 1.003 -2.369 0.4 0.4 -0.6
H16 0.628 0.127 -1.589 0.7 0.6 -0.7
H17 -3.210 1.499 0.909 5.5 4.5 0.2
H18 -2.368 1.103 -0.602 4.3 5.0 1.8
H19 -3.388 -0.020 0.189 -238.7 -259.3 -58.0
H20 -0.699 2.318 2.017 -0.2 0.2 0.4
H21 0.722 1.295 1.807 -1.1 0.9 -0.4
H22 -0.098 1.959 0.382 0.0 0.1 -0.9

# N#CCC(=O)CC(=O)c1ccc(C#N)cc1

atom x y z Fx Fy Fz
N1 0.263 3.150 1.734 -0.3 -0.3 1.4
C2 0.947 3.256 0.808 0.7 0.0 -0.2
C3 1.828 3.310 -0.353 0.4 2.0 -1.8
C4 2.477 1.966 -0.689 0.3 -0.9 -0.4
O5 3.494 1.946 -1.334 -0.1 0.4 0.0
C6 1.807 0.701 -0.203 -1.9 0.2 1.6
C7 0.401 0.567 -0.759 1.6 9.0 -7.5
O8 -0.014 1.360 -1.579 8.5 1.4 2.7
C9 -0.443 -0.568 -0.289 -14.6 23.1 -24.8
C10 -1.741 -0.674 -0.795 -136.2 275.0 -264.2
C11 -2.564 -1.710 -0.391 -14.8 18.1 -20.0
C12 -2.088 -2.653 0.524 7.0 2.1 1.8
C13 -2.937 -3.730 0.945 -1.3 0.4 -1.3
N14 -3.623 -4.599 1.283 0.3 -0.1 0.3
C15 -0.793 -2.555 1.033 -0.1 -2.8 2.4
C16 0.025 -1.511 0.625 -3.8 -4.0 2.5
H17 2.619 4.041 -0.200 -1.7 -1.3 -0.3
H18 1.243 3.604 -1.225 1.0 -0.2 1.1
H19 1.762 0.709 0.889 0.2 -0.2 0.2
H20 2.412 -0.149 -0.517 0.5 -0.1 0.0
H21 -2.188 0.291 -1.712 155.6 -321.6 308.4
H22 -3.570 -1.798 -0.774 -0.4 -1.8 0.9
H23 -0.439 -3.289 1.741 0.2 0.8 -0.6
H24 1.025 -1.441 1.027 -1.1 0.9 -2.0

# CC(=O)[C@H](N[Si](C)(C)C)C(=O)O

atom x y z Fx Fy Fz
C1 -0.810 2.336 -2.684 3.8 0.1 0.6
C2 -1.054 1.802 -1.307 0.9 0.2 0.5
O3 -2.106 1.927 -0.722 -0.6 0.2 0.1
C4 0.091 1.030 -0.629 -3.5 1.2 -2.1
N5 -0.375 0.401 0.585 0.9 -2.6 1.7
Si6 0.005 -1.272 0.926 -0.6 7.3 -21.1
C7 -0.630 -2.396 -0.423 2.1 1.9 0.5
C8 1.859 -1.400 1.015 136.6 95.0 -277.8
C9 -0.816 -1.671 2.543 4.1 -2.7 3.6
C10 1.256 2.003 -0.350 4.3 0.4 -1.0
O11 1.915 2.508 -1.218 -2.2 -1.0 1.3
O12 1.450 2.226 0.945 -0.6 0.2 0.5
H13 -0.739 1.495 -3.375 -0.3 -0.5 -0.2
H14 0.141 2.864 -2.725 -1.4 -1.0 0.4
H15 -1.634 2.978 -2.977 -1.9 0.8 -0.3
H16 0.479 0.322 -1.368 0.7 -0.3 0.6
H17 -1.334 0.692 0.752 -0.1 0.2 0.0
H18 -0.365 -3.435 -0.222 -0.4 -0.7 0.0
H19 -1.715 -2.335 -0.505 -1.1 -0.7 0.1
H20 -0.206 -2.136 -1.396 -0.1 -0.4 1.9
H21 2.419 -1.018 -0.106 -159.7 -110.4 323.4
H22 2.267 -0.781 1.815 9.7 6.7 -15.4
H23 2.167 -2.431 1.195 9.8 4.2 -16.3
H24 -0.453 -1.026 3.343 -0.2 0.4 0.5
H25 -1.898 -1.552 2.476 0.7 0.6 -1.2
H26 -0.616 -2.705 2.831 -0.9 0.9 -0.1
H27 0.799 1.641 1.390 0.1 0.2 0.0

# O=C[C@H](CCCO)C(=O)O

atom x y z Fx Fy Fz
O1 2.493 0.779 -1.218 -0.5 0.2 0.3
C2 1.339 1.147 -1.151 2.2 0.4 -1.4
C3 0.126 0.256 -1.237 6.4 -3.2 6.0
C4 -0.977 0.762 -0.296 -26.4 15.2 14.9
C5 -0.578 0.821 1.176 -251.4 148.0 170.3
C6 -0.323 -0.534 1.823 -36.0 16.4 17.8
O7 -1.441 -1.389 1.738 7.2 -2.9 1.1
C8 0.366 -1.250 -1.118 2.4 -2.8 -1.9
O9 -0.551 -2.008 -0.929 0.3 1.3 0.9
O10 1.607 -1.692 -1.281 -3.4 -1.4 0.3
H11 1.113 2.218 -1.040 -0.4 0.9 0.3
H12 -0.239 0.391 -2.264 -2.1 1.1 0.7
H13 -1.267 1.760 -0.630 1.5 -2.1 1.0
H14 -1.849 0.124 -0.419 0.0 -0.4 -0.2
H15 -1.626 1.456 1.888 315.2 -188.7 -214.1
H16 0.314 1.445 1.306 -19.4 12.4 14.0
H17 0.567 -1.013 1.400 2.7 4.7 -7.0
H18 -0.119 -0.384 2.883 1.0 -0.5 -1.3
H19 -1.414 -1.816 0.875 -1.0 -0.4 -1.3
H20 2.213 -0.928 -1.341 1.7 1.9 -0.3

# CP(C)c1ccc(P(C)C)[nH]1

atom x y z Fx Fy Fz
C1 -0.635 -3.631 1.008 -178.1 -258.0 89.5
P2 -1.790 -2.269 0.579 -13.3 -10.2 4.9
C3 -2.433 -1.897 2.260 -0.4 -0.2 -2.2
C4 -0.623 -0.905 0.370 4.7 -2.8 5.1
C5 0.398 -0.390 1.156 -0.1 1.0 -3.0
C6 0.977 0.693 0.459 1.2 -0.2 0.9
C7 0.306 0.831 -0.747 -1.0 0.9 0.4
P8 0.462 1.967 -2.144 1.2 -0.6 -0.6
C9 2.271 1.864 -2.452 -0.1 0.8 -0.6
C10 0.409 3.580 -1.268 2.3 2.4 -0.1
N11 -0.653 -0.147 -0.771 -1.3 -3.1 -3.0
H12 -0.049 -3.898 0.130 -8.8 -16.7 3.9
H13 0.042 -3.349 1.815 -8.3 -15.4 8.5
H14 -1.328 -4.678 1.376 203.4 304.0 -107.0
H15 -1.627 -1.754 2.980 0.3 -0.2 0.4
H16 -3.041 -0.994 2.223 0.1 0.3 0.0
H17 -3.064 -2.723 2.589 1.2 0.5 -0.6
H18 0.689 -0.760 2.124 0.1 -0.3 1.6
H19 1.795 1.310 0.793 -0.9 -0.5 -0.2
H20 2.850 2.049 -1.547 -1.0 -0.7 -0.7
H21 2.516 0.876 -2.836 0.2 0.5 0.1
H22 2.544 2.603 -3.206 -0.2 -0.7 1.2
H23 -0.591 3.743 -0.870 -1.4 0.2 0.4
H24 0.629 4.377 -1.979 -0.3 -1.3 0.8
H25 1.128 3.623 -0.450 -0.6 -0.6 -0.7
H26 -1.296 -0.293 -1.531 0.8 0.7 0.9

# CO[C@H](O)CBr

atom x y z Fx Fy Fz
C1 0.761 1.377 1.161 -0.4 -0.3 -1.8
O2 -0.188 0.384 0.808 -0.8 -0.5 2.4
C3 0.198 -0.357 -0.307 -0.3 3.3 -9.9
O4 0.295 0.412 -1.468 1.9 0.6 1.3
C5 -0.773 -1.511 -0.444 39.5 174.6 -310.7
Br6 -2.543 -0.885 -0.939 -0.5 0.4 -1.0
H7 1.726 0.921 1.397 -0.1 0.2 0.0
H8 0.893 2.098 0.356 0.0 -0.3 0.5
H9 0.374 1.878 2.043 0.1 -0.5 0.0
H10 1.202 -0.771 -0.156 1.0 0.0 0.4
H11 -0.603 0.667 -1.714 -0.1 -0.2 0.4
H12 -0.873 -1.995 0.422 -42.0 -180.1 323.7
H13 -0.458 -2.181 -1.235 1.5 3.0 -5.2

# CC(=O)CC(C)(O)O

atom x y z Fx Fy Fz
C1 1.538 2.076 0.456 -98.2 129.4 279.9
C2 0.368 1.476 -0.261 -10.5 4.4 23.7
O3 0.081 1.786 -1.401 5.4 4.2 -3.1
C4 -0.442 0.427 0.472 0.1 -4.1 0.7
C5 -0.433 -0.886 -0.314 -1.3 3.1 0.9
C6 -1.175 -1.989 0.408 1.3 -2.2 1.5
O7 -1.028 -0.743 -1.568 -0.7 -0.4 -1.6
O8 0.945 -1.208 -0.448 1.1 0.9 0.2
H9 2.013 2.834 -0.160 -4.7 10.0 13.6
H10 1.151 2.591 1.594 111.7 -151.2 -331.8
H11 2.245 1.277 0.684 -4.6 5.9 18.8
H12 -1.471 0.774 0.559 1.6 0.1 -0.4
H13 -0.039 0.252 1.468 0.2 0.6 -0.3
H14 -2.212 -1.706 0.571 0.0 0.4 -0.2
H15 -0.697 -2.200 1.363 -1.2 0.8 -1.4
H16 -1.156 -2.889 -0.205 -0.1 -0.1 0.2
H17 -0.752 0.116 -1.921 -0.2 -0.8 0.0
H18 1.001 -1.901 -1.111 -0.1 -0.8 -0.4